Isomers, calculated (isolated molecules, 298.15 K):

**C12H15F2NO (±0.03 eV)**

isomer: enthalpy above the lowest of these (eV)
OCC1CN(Cc2ccc(C(F)F)cc2)C1: 1.749
COc1ccc(/C=C/N(C)CC(F)F)cc1: 1.673
FC(F)CN(c1ccccc1)[C@@H]1CCCO1: 1.084
CO/C(CCc1ccccc1)=N/CC(F)F: 0.863
CN(CC(F)F)C(=O)CCc1ccccc1: 0.141
CCN(C(C)=O)c1cc(C)cc(C(F)F)c1: 0.000

**C18H26 (±0.03 eV)**

C=C[C@H](C[C@H](C=C)C(C)(C)C)c1ccc(C)cc1: 1.729
C[C@@H](c1ccccc1)[C@@H]1CCC[C@@H]2CCCC[C@H]21: 0.192
CC(C)(C)[C@@H]1CCc2c(ccc3c2CCCC3)C1: 0.000

**C5H7F (±0.013 eV)**

CCCC#CF: 1.600
CCC#CCF: 0.925
C#C[C@@H](F)CC: 0.910
C#CCCCF: 0.881
C=C=CCCF: 0.865
CC=C=CCF: 0.848
FCC1=CCC1: 0.745
CC#CCCF: 0.740
F/C=C\C1CC1: 0.649
C=CC/C=C\F: 0.433
C=C(C)/C=C/F: 0.153
C=C/C=C(/C)F: 0.000

**C3H7N3O3 (±0.018 eV)**

NCC[C@@H](N=O)[N+](=O)[O-]: 6.830
CN(CC(N)=O)[N+](=O)[O-]: 4.501
NCN(C=O)C[N+](=O)[O-]: 4.342
NCC(=O)NC[N+](=O)[O-]: 3.954
CNC(=O)NC[N+](=O)[O-]: 3.731
NCNC(=O)NC(=O)O: 0.000

**C8H16O2S (±0.009 eV)**

CCO[C@@H]1CCS[C@@H](CO)C1: 0.019
CCO[C@@H]1CCS[C@H](CO)C1: 0.000

**C11H14O (±0.01 eV)**

COC/C=C\c1ccc(C)cc1: 0.080
COC/C=C/c1ccc(C)cc1: 0.000

**C7H8BFO2 (±0.02 eV)**

OB(O)[C@@H](F)c1ccccc1: 0.218
OB(O)c1ccc(CF)cc1: 0.150
OB(O)c1cccc(CF)c1: 0.143
OB(O)Cc1cccc(F)c1: 0.000

**C6H9F3S (±0.009 eV)**

FC(F)(F)[C@@H]1CC[C@H](S)C1: 0.009
FC(F)(F)[C@@H]1CC[C@@H](S)C1: 0.000